# Calculated electron affinities of radicals (gas phase, 298.15 K, ±0.6 kcal/mol)

radical: anion; electron affinity (kcal/mol)
[CH2]C(=O)OC=COC(C#CC)C=C: C=CC(C#CC)OC=COC([CH2-])=O; 49.7